# Reaction enthalpies from bond strengths (calculated, gas phase, 298.15 K, bond dissociation enthalpies in kJ/mol, machine-learned potential, ±2 kJ/mol)

C=CCC(=O)N(C)CBr + hydrogen sulfide, S -> C=CCC(=O)S + CNCBr; broken C-N in C=CCC(=O)N(C)CBr 387, S-H in hydrogen sulfide, S 380; formed C-S in C=CCC(=O)S 310, N-H in CNCBr 418; ΔH 767 - 728 = 39 kJ/mol

N#CCC=C(Oc1ccccc1)C1CC1 + chloromethane, CCl -> methane, C + N#CC(Cl)C=C(Oc1ccccc1)C1CC1; broken H-C in N#CCC=C(Oc1ccccc1)C1CC1 336, C-Cl in chloromethane, CCl 350; formed H-C in methane, C 438, C-Cl in N#CC(Cl)C=C(Oc1ccccc1)C1CC1 243; ΔH 686 - 681 = 5 kJ/mol